# Proton affinities (calculated, isolated molecules, 298.15 K, from a machine-learned potential, ±0.02 eV)

## N#CCNCc1ccccc1

ion formed: atom; proton affinity (eV)
N#CC[NH2+]Cc1ccccc1: N; 9.195
[NH+]#CCNCc1ccccc1: N; 8.463

## NC(=O)CNCC=O

NC(=O)C[NH2+]CC=O: N; 9.635
NC(=[OH+])CNCC=O: O; 9.555